Calculated heats of reaction (gas phase, 298.15 K, ±3 kJ/mol)

reaction,type,reaction enthalpy (kJ/mol),ΔG (kJ/mol)
CCC=C(Br)C(Br)OC(F)(F)F → CCC=C=COC(F)(F)F + BrBr (bromine),reverse of the addition of bromine to the C=C bond,159.8,108.9
CCCC(Br)=COC(F)(F)F → CCC=C=COC(F)(F)F + Br (hydrogen bromide),reverse of the addition of hydrogen bromide to the C=C bond,123.2,75.4
C=C=COC(F)(F)F + CCC (propane) → CCC=C=COC(F)(F)F + C (methane),reverse of the exchange of groups with methane,-24.2,-17.7
CCC(Br)C(Br)=COC(F)(F)F → CCC=C=COC(F)(F)F + BrBr (bromine),reverse of the addition of bromine to the C=C bond,169.4,118.1